# Bond dissociation enthalpies (calculated, gas phase, 298.15 K, from a machine-learned potential, ±2 kJ/mol)

## CC(C)(C)COCS(C)(=O)=O

bond: radicals formed; bond dissociation enthalpy (kJ/mol)
C-C: [CH3] + C[C](C)COCS(C)(=O)=O; 371
C-C: C[C](C)C + [CH2]OCS(C)(=O)=O; 364
C-O: [CH2]C(C)(C)C + CS(=O)(=O)C[O]; 378
C-O: CC(C)(C)C[O] + [CH2]S(C)(=O)=O; 363
C-S: [CH2]OCC(C)(C)C + C[S](=O)=O; 282
C-S: CC(C)(C)COC[S](=O)=O + [CH3]; 297
C-H: [CH2]C(C)(C)COCS(C)(=O)=O + [H]; 430
C-H: CC(C)(C)[CH]OCS(C)(=O)=O + [H]; 407
C-H: CC(C)(C)CO[CH]S(C)(=O)=O + [H]; 402
C-H: [CH2]S(=O)(=O)COCC(C)(C)C + [H]; 438

## C=CCOCC=CC(F)(F)F

C-C: [CH]=C + [CH2]OCC=CC(F)(F)F; 408
C-O: [CH2]C=C + [O]CC=CC(F)(F)F; 299
C-O: C=CC[O] + [CH2]C=CC(F)(F)F; 301
C-C: [CH2]OCC=C + [CH]=CC(F)(F)F; 419
C-C: [CH]=CCOCC=C + F[C](F)F; 463
C-F: C=CCOCC=C[C](F)F + [F]; 490
C-H: [CH]=CCOCC=CC(F)(F)F + [H]; 465
C-H: C=[C]COCC=CC(F)(F)F + [H]; 457
C-H: C=C[CH]OCC=CC(F)(F)F + [H]; 339
C-H: C=CCO[CH]C=CC(F)(F)F + [H]; 335
C-H: C=CCOC[C]=CC(F)(F)F + [H]; 467
C-H: C=CCOCC=[C]C(F)(F)F + [H]; 481

## CN(C)C1(C(F)F)CCNC1

C-N: [CH3] + C[N]C1(C(F)F)CCNC1; 324
C-N: C[N]C + FC(F)[C]1CCNC1; 316
C-C: CN(C)[C]1CCNC1 + F[CH]F; 353
C-F: CN(C)C1([CH]F)CCNC1 + [F]; 499
C-H: [CH2]N(C)C1(C(F)F)CCNC1 + [H]; 387
C-H: CN(C)C1([C](F)F)CCNC1 + [H]; 422
C-H: CN(C)C1(C(F)F)[CH]CNC1 + [H]; 417
C-H: CN(C)C1(C(F)F)C[CH]NC1 + [H]; 380
N-H: CN(C)C1(C(F)F)CC[N]C1 + [H]; 388
C-H: CN(C)C1(C(F)F)[CH]NCC1 + [H]; 380

## Cc1cc(C2CC2)n[nH]1

C-C: [CH3] + [c]1cc(C2CC2)n[nH]1; 464
C-C: Cc1c[c]n[nH]1 + [CH]1CC1; 494
C-H: [CH2]c1cc(C2CC2)n[nH]1 + [H]; 373
C-H: Cc1[c]c(C2CC2)n[nH]1 + [H]; 502
C-H: Cc1cc([C]2CC2)n[nH]1 + [H]; 422
C-H: Cc1cc(C2[CH]C2)n[nH]1 + [H]; 454
N-H: CC1=CC(C2CC2)=N[N]1 + [H]; 415

## CSC=C(C)CC#N

C-S: [CH3] + CC(=C[S])CC#N; 277
C-S: C[S] + [CH]=C(C)CC#N; 363
C-C: CSC=[C]CC#N + [CH3]; 430
C-C: C[C]=CSC + [CH2]C#N; 385
C-C: [CH2]C(C)=CSC + [C]#N; 433
C-H: [CH2]SC=C(C)CC#N + [H]; 396
C-H: CS[C]=C(C)CC#N + [H]; 433
C-H: [CH2]C(=CSC)CC#N + [H]; 359
C-H: CSC=C(C)[CH]C#N + [H]; 323

## CN=CCc1ccc([N+](=O)[O-])cc1

C-N: [CH3] + [N]=CCc1ccc([N+](=O)[O-])cc1; 315
C-C: [CH]=NC + [CH2]c1ccc([N+](=O)[O-])cc1; 322
C-C: [CH2]C=NC + O=[N+]([O-])c1cc[c]cc1; 387
C-H: [CH2]N=CCc1ccc([N+](=O)[O-])cc1 + [H]; 373
C-H: CN=[C]Cc1ccc([N+](=O)[O-])cc1 + [H]; 407
C-H: CN=C[CH]c1ccc([N+](=O)[O-])cc1 + [H]; 340
C-H: CN=CCc1[c]cc([N+](=O)[O-])cc1 + [H]; 477
C-H: CN=CCc1c[c]c([N+](=O)[O-])cc1 + [H]; 483
C-N: CN=CCc1cc[c]cc1 + O=[N+][O-]; 310

## CCc1cc(C#N)c(SC)c(C(=O)OCc2onc(Cl)c2Cl)c1F

C-C: [CH3] + [CH2]c1cc(C#N)c(SC)c(C(=O)OCc2onc(Cl)c2Cl)c1F; 333
C-C: [CH2]C + CSc1c(C#N)c[c]c(F)c1C(=O)OCc1onc(Cl)c1Cl; 448
C-C: CCc1c[c]c(SC)c(C(=O)OCc2onc(Cl)c2Cl)c1F + [C]#N; 560
C-S: CCc1cc(C#N)[c]c(C(=O)OCc2onc(Cl)c2Cl)c1F + C[S]; 372
C-S: CCc1cc(C#N)c([S])c(C(=O)OCc2onc(Cl)c2Cl)c1F + [CH3]; 297
C-C: CCc1cc(C#N)c(SC)[c]c1F + O=[C]OCc1onc(Cl)c1Cl; 450
C-O: CCc1cc(C#N)c(SC)c([C]=O)c1F + [O]Cc1onc(Cl)c1Cl; 425
C-O: CCc1cc(C#N)c(SC)c(C([O])=O)c1F + [CH2]c1onc(Cl)c1Cl; 316
C-C: [CH2]OC(=O)c1c(F)c(CC)cc(C#N)c1SC + Clc1[c]onc1Cl; 472
C-Cl: CCc1cc(C#N)c(SC)c(C(=O)OCc2on[c]c2Cl)c1F + [Cl]; 414
C-Cl: CCc1cc(C#N)c(SC)c(C(=O)OCc2[c]c(Cl)no2)c1F + [Cl]; 427
C-F: CCc1[c]c(C(=O)OCc2onc(Cl)c2Cl)c(SC)c(C#N)c1 + [F]; 526
C-H: [CH2]Cc1cc(C#N)c(SC)c(C(=O)OCc2onc(Cl)c2Cl)c1F + [H]; 429
C-H: C[CH]c1cc(C#N)c(SC)c(C(=O)OCc2onc(Cl)c2Cl)c1F + [H]; 366
C-H: CCc1[c]c(C#N)c(SC)c(C(=O)OCc2onc(Cl)c2Cl)c1F + [H]; 479
C-H: [CH2]Sc1c(C#N)cc(CC)c(F)c1C(=O)OCc1onc(Cl)c1Cl + [H]; 407
C-H: CCc1cc(C#N)c(SC)c(C(=O)O[CH]c2onc(Cl)c2Cl)c1F + [H]; 374

## C1=CC(C2CC2)C=CO1

C-C: [CH]1C=COC=C1 + [CH]1CC1; 307
C-H: [C]1=CC(C2CC2)C=CO1 + [H]; 475
C-H: [C]1=COC=CC1C1CC1 + [H]; 474
C-H: C1=C[C](C2CC2)C=CO1 + [H]; 309
C-H: C1=CC([C]2CC2)C=CO1 + [H]; 448
C-H: [CH]1CC1C1C=COC=C1 + [H]; 455